Calculated conformers (gas phase, atoms numbered as in the SMILES, hydrogens last, ±0.1 kcal/mol)

CC(C)(C)CSc1cccnn1

conformer	shape	energy above the lowest (kcal/mol)
1	C1-C2-C5-S6 -180°; C2-C5-S6-C7 98°; C5-S6-C7-C8 -177°	0.00
2	C1-C2-C5-S6 -61°; C2-C5-S6-C7 180°; C5-S6-C7-C8 -180°	0.91

CC(C)(C)CSc1n[nH]c(Sc2ccccc2Cl)n1

conformer	shape	energy above the lowest (kcal/mol)
1	C1-C2-C5-S6 -61°; C2-C5-S6-C7 92°; C5-S6-C7-N8 -164°; N9-C10-S11-C12 140°; C10-S11-C12-C13 119°	0.00
2	C1-C2-C5-S6 61°; C2-C5-S6-C7 94°; C5-S6-C7-N8 -170°; N9-C10-S11-C12 139°; C10-S11-C12-C13 121°	0.03
3	C1-C2-C5-S6 -61°; C2-C5-S6-C7 -90°; C5-S6-C7-N8 157°; N9-C10-S11-C12 140°; C10-S11-C12-C13 119°	1.16
4	C1-C2-C5-S6 179°; C2-C5-S6-C7 -92°; C5-S6-C7-N8 159°; N9-C10-S11-C12 80°; C10-S11-C12-C13 95°	1.64

CC(C)(C)CSc1nc(C(=O)O)cs1

conformer	shape	energy above the lowest (kcal/mol)
1	C1-C2-C5-S6 -61°; C2-C5-S6-C7 94°; C5-S6-C7-N8 15°; N8-C9-C10-O11 -180°; C9-C10-O12-H26 1°; hydrogen bond O12-H···N8 2.07 Å	0.00
2	C1-C2-C5-S6 -180°; C2-C5-S6-C7 180°; C5-S6-C7-N8 0°; N8-C9-C10-O11 180°; C9-C10-O12-H26 0°; hydrogen bond O12-H···N8 2.07 Å	0.56
3	C1-C2-C5-S6 -61°; C2-C5-S6-C7 -96°; C5-S6-C7-N8 -8°; N8-C9-C10-O11 -179°; C9-C10-O12-H26 -180°	0.84
4	C1-C2-C5-S6 -61°; C2-C5-S6-C7 96°; C5-S6-C7-N8 8°; N8-C9-C10-O11 -2°; C9-C10-O12-H26 180°	1.06
5	C1-C2-C5-S6 -180°; C2-C5-S6-C7 -180°; C5-S6-C7-N8 -179°; N8-C9-C10-O11 -180°; C9-C10-O12-H26 0°; hydrogen bond O12-H···N8 2.07 Å	1.17

CC(C)(C)CSc1nnc([N+](=O)[O-])o1

conformer	shape	energy above the lowest (kcal/mol)
1	C1-C2-C5-S6 -61°; C2-C5-S6-C7 98°; C5-S6-C7-N8 4°; N9-C10-N11-O12 1°	0.00
2	C1-C2-C5-S6 -61°; C2-C5-S6-C7 180°; C5-S6-C7-N8 0°; N9-C10-N11-O12 0°	0.60
3	C1-C2-C5-S6 -60°; C2-C5-S6-C7 -86°; C5-S6-C7-N8 157°; N9-C10-N11-O12 9°	1.37

CC(C)(C)C[Si](C)(C)[C@@H]1C[C@@H]2CCC[C@@H]21

conformer	shape	energy above the lowest (kcal/mol)
1	C1-C2-C5-Si6 -58°; C2-C5-Si6-C7 -61°; C5-Si6-C9-C10 162°	0.00
2	C1-C2-C5-Si6 50°; C2-C5-Si6-C7 43°; C5-Si6-C9-C10 -64°	0.35
3	C1-C2-C5-Si6 -52°; C2-C5-Si6-C7 -168°; C5-Si6-C9-C10 -86°	0.47
4	C1-C2-C5-Si6 -168°; C2-C5-Si6-C7 78°; C5-Si6-C9-C10 -68°	0.50
5	C1-C2-C5-Si6 -167°; C2-C5-Si6-C7 78°; C5-Si6-C9-C10 48°	0.57

CC(C)(C)C[Si](C)(C)C1CCCCC1

conformer	shape	energy above the lowest (kcal/mol)
1	C1-C2-C5-Si6 172°; C2-C5-Si6-C7 169°; C5-Si6-C9-C10 -51°; Si6 on C9 equatorial	0.00
2	C1-C2-C5-Si6 167°; C2-C5-Si6-C7 44°; C5-Si6-C9-C10 -176°; Si6 on C9 equatorial	0.16
3	C1-C2-C5-Si6 -52°; C2-C5-Si6-C7 -173°; C5-Si6-C9-C10 -146°; Si6 on C9 equatorial	1.18
4	C1-C2-C5-Si6 78°; C2-C5-Si6-C7 -178°; C5-Si6-C9-C10 82°; Si6 on C9 equatorial	1.51
5	C1-C2-C5-Si6 61°; C2-C5-Si6-C7 -14°; C5-Si6-C9-C10 -63°; Si6 on C9 equatorial	1.57